Computed geometry and vibrations of c1cnc([C@H]2CO2)c([C@H]2CO2)c1, C9H9NO2 (gas phase, Å, at the energy minimum):

21
C9H9NO2
H 2.0763 -1.0493 1.5188
C 1.6199 -0.9855 0.5366
H -0.4412 2.1285 -1.9290
C 0.3899 1.6864 0.0555
C 0.1412 -0.7817 0.5182
O -0.3241 2.9249 0.0379
C -1.9014 -1.7838 0.7546
C -2.5720 -0.5919 0.5135
H 1.1109 3.0378 -1.5314
N -0.5720 -1.8862 0.7569
H 3.1873 -2.2288 -0.3865
H 1.3374 1.7291 0.5756
C -0.4353 0.4704 0.2826
H -2.4480 -2.6965 0.9519
C -1.8249 0.5522 0.2804
H 1.6704 -2.0018 -1.4043
O 2.3899 -0.2565 -0.4227
H -2.2942 1.5121 0.1168
C 0.2663 2.4608 -1.1791
C 2.2751 -1.6773 -0.5684
H -3.6516 -0.5629 0.5221

Vibrational wavenumbers, cm⁻¹: 13, 61, 102, 158, 167, 226, 286, 345, 380, 468, 538, 551, 594, 612, 730, 788, 816, 822, 862, 881, 911, 926, 973, 1001, 1015, 1022, 1078, 1087, 1098, 1119, 1154, 1157, 1169, 1173, 1190, 1254, 1269, 1287, 1291, 1311, 1403, 1436, 1490, 1496, 1529, 1534, 1622, 1636, 3110, 3123, 3134, 3170, 3178, 3199, 3211, 3213, 3222
Zero-point energy: 103.8 kcal/mol
Entropy at 298.15 K (vibrations below 60 cm^-1 counted as 60): 418.4 J/(mol K)
Rotational constants (GHz): 1.124, 1.059, 0.582